Conformers, computed (isolated molecules, atoms numbered as in the SMILES, hydrogens last, ±0.1 kcal/mol)

NC(=O)c1cc(N)[nH]n1

| conformer | shape | energy above the lowest (kcal/mol) |
| --- | --- | --- |
| 1 | H10-N1-C2-O3 -1°; N1-C2-C4-C5 178°; C5-C6-N7-H13 -116° | 0.00 |
| 2 | H10-N1-C2-O3 158°; N1-C2-C4-C5 -23°; C5-C6-N7-H13 1° | 6.30 |
| 3 | H10-N1-C2-O3 158°; N1-C2-C4-C5 -19°; C5-C6-N7-H13 -3° | 6.57 |

CO[C@H]1CCC[C@H]([N+](=O)[O-])N1C=O

| conformer | shape | energy above the lowest (kcal/mol) |
| --- | --- | --- |
| 1 | C1-O2-C3-C4 85°; C6-C7-N8-O9 -112°; C7-N11-C12-O13 9° | 0.00 |
| 2 | C1-O2-C3-C4 -55°; C6-C7-N8-O9 -110°; C7-N11-C12-O13 11° | 0.19 |
| 3 | C1-O2-C3-C4 77°; C6-C7-N8-O9 -88°; C7-N11-C12-O13 -7° | 2.67 |
| 4 | C1-O2-C3-C4 99°; C6-C7-N8-O9 -80°; C7-N11-C12-O13 163° | 3.83 |

O=C(Cc1ccncc1)[C@H](O)[N+](=O)[O-]

| conformer | shape | energy above the lowest (kcal/mol) |
| --- | --- | --- |
| 1 | O1-C2-C3-C4 -115°; C2-C3-C4-C5 -103°; O1-C2-C10-O11 10°; C2-C10-O11-H22 -21°; C2-C10-N12-O13 -84°; hydrogen bond O11-H···O1 2.05 Å | 0.00 |
| 2 | O1-C2-C3-C4 69°; C2-C3-C4-C5 108°; O1-C2-C10-O11 3°; C2-C10-O11-H22 -17°; C2-C10-N12-O13 -90°; hydrogen bond O11-H···O1 2.04 Å | 1.09 |
| 3 | O1-C2-C3-C4 12°; C2-C3-C4-C5 98°; O1-C2-C10-O11 16°; C2-C10-O11-H22 -25°; C2-C10-N12-O13 -83°; hydrogen bond O11-H···O1 2.07 Å | 1.35 |

C=CCCOCOCC#N

| conformer | shape | energy above the lowest (kcal/mol) |
| --- | --- | --- |
| 1 | C1-C2-C3-C4 -115°; C2-C3-C4-O5 69°; C3-C4-O5-C6 -163°; C4-O5-C6-O7 70°; O5-C6-O7-C8 61° | 0.00 |
| 2 | C1-C2-C3-C4 -125°; C2-C3-C4-O5 62°; C3-C4-O5-C6 170°; C4-O5-C6-O7 70°; O5-C6-O7-C8 61° | 0.57 |
| 3 | C1-C2-C3-C4 131°; C2-C3-C4-O5 -59°; C3-C4-O5-C6 -76°; C4-O5-C6-O7 83°; O5-C6-O7-C8 66° | 0.74 |
| 4 | C1-C2-C3-C4 0°; C2-C3-C4-O5 -180°; C3-C4-O5-C6 178°; C4-O5-C6-O7 70°; O5-C6-O7-C8 64° | 0.86 |
| 5 | C1-C2-C3-C4 -115°; C2-C3-C4-O5 68°; C3-C4-O5-C6 -103°; C4-O5-C6-O7 -72°; O5-C6-O7-C8 -58° | 1.20 |

N#CCNC(=O)OCC=O

| conformer | shape | energy above the lowest (kcal/mol) |
| --- | --- | --- |
| 1 | C2-C3-N4-C5 96°; C3-N4-C5-O6 6°; N4-C5-O7-C8 -172°; C5-O7-C8-C9 73°; O7-C8-C9-O10 1° | 0.00 |
| 2 | C2-C3-N4-C5 -87°; C3-N4-C5-O6 -10°; N4-C5-O7-C8 172°; C5-O7-C8-C9 -74°; O7-C8-C9-O10 -1° | 0.00 |
| 3 | C2-C3-N4-C5 -89°; C3-N4-C5-O6 -13°; N4-C5-O7-C8 176°; C5-O7-C8-C9 69°; O7-C8-C9-O10 -178° | 0.41 |
| 4 | C2-C3-N4-C5 -90°; C3-N4-C5-O6 -12°; N4-C5-O7-C8 -179°; C5-O7-C8-C9 -69°; O7-C8-C9-O10 178° | 0.46 |
| 5 | C2-C3-N4-C5 -76°; C3-N4-C5-O6 175°; N4-C5-O7-C8 -171°; C5-O7-C8-C9 76°; O7-C8-C9-O10 1° | 1.29 |

CS(=O)(=O)c1ccc(C#Cc2ccccc2NN)cc1

| conformer | shape | energy above the lowest (kcal/mol) |
| --- | --- | --- |
| 1 | C1-S2-C5-C6 -91°; C15-C16-N17-N18 -23°; C16-N17-N18-H31 82° | 0.00 |
| 2 | C1-S2-C5-C6 -93°; C15-C16-N17-N18 23°; C16-N17-N18-H31 36° | 0.05 |
| 3 | C1-S2-C5-C6 -88°; C15-C16-N17-N18 -23°; C16-N17-N18-H31 82° | 0.07 |
| 4 | C1-S2-C5-C6 -89°; C15-C16-N17-N18 -23°; C16-N17-N18-H31 147° | 1.21 |
| 5 | C1-S2-C5-C6 -92°; C15-C16-N17-N18 -23°; C16-N17-N18-H31 -95° | 1.29 |